Molecules relaxed and distorted, computed positions (Å). Atoms in the order of the SMILES, hydrogens last

# CC#C/C=C\c1cccc(CC)c1

1.523 eV higher:
Positions:
C1 0.697 0.340 3.901
C2 -0.075 -0.527 3.048
C3 -0.671 -1.300 2.289
C4 -1.353 -2.276 1.484
C5 -1.546 -2.279 0.118
C6 -0.967 -1.341 -0.777
C7 -0.951 -1.740 -2.077
C8 -0.506 -0.894 -3.203
C9 0.002 0.337 -2.740
C10 -0.019 0.792 -1.432
C11 0.512 2.209 -1.093
C12 1.807 2.057 -0.347
C13 -0.511 -0.074 -0.490
H14 1.517 -0.087 4.299
H15 -0.044 0.679 4.690
H16 1.049 1.251 3.245
H17 -1.888 -3.078 2.003
H18 -2.126 -3.069 -0.233
H19 -1.308 -2.728 -2.465
H20 -0.418 -1.160 -4.139
H21 0.382 0.994 -3.584
H22 0.633 2.758 -1.952
H23 -0.213 2.749 -0.448
H24 2.224 3.038 -0.095
H25 2.580 1.552 -0.914
H26 1.667 1.463 0.551
H27 -0.573 0.300 0.471

Relaxed:
Positions:
C1 0.658 0.368 3.869
C2 -0.080 -0.565 3.026
C3 -0.679 -1.323 2.297
C4 -1.390 -2.263 1.501
C5 -1.515 -2.268 0.159
C6 -0.987 -1.326 -0.829
C7 -0.969 -1.724 -2.172
C8 -0.469 -0.881 -3.153
C9 0.011 0.380 -2.811
C10 -0.014 0.807 -1.485
C11 0.514 2.161 -1.091
C12 1.833 2.062 -0.326
C13 -0.515 -0.051 -0.508
H14 1.536 -0.112 4.296
H15 0.034 0.726 4.687
H16 0.989 1.231 3.291
H17 -1.859 -3.072 2.048
H18 -2.066 -3.102 -0.262
H19 -1.348 -2.702 -2.440
H20 -0.457 -1.202 -4.185
H21 0.397 1.039 -3.578
H22 0.652 2.769 -1.986
H23 -0.225 2.671 -0.471
H24 2.200 3.049 -0.046
H25 2.594 1.572 -0.934
H26 1.707 1.472 0.582
H27 -0.546 0.283 0.520

# C[S@](=O)C/C(O)=C\N

Relaxed:
Positions:
C1 1.488 -0.806 -1.152
S2 0.200 0.058 -2.048
O3 0.644 1.480 -2.154
C4 -1.056 0.043 -0.722
C5 -0.590 0.815 0.464
O6 -0.477 2.172 0.277
C7 -0.298 0.284 1.656
N8 -0.375 -1.083 1.992
H9 2.370 -0.779 -1.784
H10 1.667 -0.294 -0.208
H11 1.175 -1.835 -0.982
H12 -1.930 0.510 -1.176
H13 -1.275 -1.003 -0.512
H14 -0.026 2.296 -0.575
H15 0.076 0.942 2.427
H16 -0.480 -1.220 2.983
H17 -1.113 -1.578 1.516

0.438 eV higher:
Positions:
C1 1.500 -0.777 -1.138
S2 0.230 0.074 -2.058
O3 0.641 1.480 -2.164
C4 -1.045 0.053 -0.727
C5 -0.621 0.816 0.453
O6 -0.447 2.185 0.253
C7 -0.314 0.237 1.630
N8 -0.326 -1.090 1.991
H9 2.360 -0.808 -1.804
H10 1.627 -0.281 -0.197
H11 1.186 -1.855 -0.998
H12 -1.960 0.516 -1.173
H13 -1.294 -1.038 -0.493
H14 -0.026 2.286 -0.555
H15 0.098 0.931 2.446
H16 -0.476 -1.184 2.978
H17 -1.154 -1.549 1.517